## Computed effects of one substituent (isolated molecules, 298.15 K, ±0.03 eV)

### Bond dissociation enthalpy

substituent: molecule | product | bond dissociation enthalpy (eV)
isopropyl: CC(C)c1ccc2ccc(C#N)cc2n1 | CC(C)c1c[c]c2ccc(C#N)cc2n1 + [H] | 4.880
dimethylamino: CN(C)c1ccc2ccc(C#N)cc2n1 | CN(C)c1c[c]c2ccc(C#N)cc2n1 + [H] | 4.882
ethyl: CCc1ccc2ccc(C#N)cc2n1 | CCc1c[c]c2ccc(C#N)cc2n1 + [H] | 4.883
aminomethyl: N#Cc1ccc2ccc(CN)nc2c1 | N#Cc1ccc2[c]cc(CN)nc2c1 + [H] | 4.883
acetyl: CC(=O)c1ccc2ccc(C#N)cc2n1 | CC(=O)c1c[c]c2ccc(C#N)cc2n1 + [H] | 4.891
methylthio: CSc1ccc2ccc(C#N)cc2n1 | CSc1c[c]c2ccc(C#N)cc2n1 + [H] | 4.896
mercapto: N#Cc1ccc2ccc(S)nc2c1 | N#Cc1ccc2[c]cc(S)nc2c1 + [H] | 4.901
hydroxymethyl: N#Cc1ccc2ccc(CO)nc2c1 | N#Cc1ccc2[c]cc(CO)nc2c1 + [H] | 4.903
methylsulfonyl: CS(=O)(=O)c1ccc2ccc(C#N)cc2n1 | CS(=O)(=O)c1c[c]c2ccc(C#N)cc2n1 + [H] | 4.909
methoxy: COc1ccc2ccc(C#N)cc2n1 | COc1c[c]c2ccc(C#N)cc2n1 + [H] | 4.910
trifluoromethyl: N#Cc1ccc2ccc(C(F)(F)F)nc2c1 | N#Cc1ccc2[c]cc(C(F)(F)F)nc2c1 + [H] | 4.922
nitro: N#Cc1ccc2ccc([N+](=O)[O-])nc2c1 | N#Cc1ccc2[c]cc([N+](=O)[O-])nc2c1 + [H] | 4.935

substituent: molecule | product | bond dissociation enthalpy (eV)
methyl: CCC(=O)N(C)COC(C)=O | CCC(=O)[N]COC(C)=O + [CH3] | 3.910
formyl: CC(=O)OCN(C)C(=O)CC=O | CC(=O)OC[N]C(=O)CC=O + [CH3] | 3.911
trifluoromethyl: CC(=O)OCN(C)C(=O)CC(F)(F)F | CC(=O)OC[N]C(=O)CC(F)(F)F + [CH3] | 3.933
carboxymethyl: CC(=O)OCN(C)C(=O)CCC(=O)O | CC(=O)OC[N]C(=O)CCC(=O)O + [CH3] | 3.938
ethynyl: C#CCC(=O)N(C)COC(C)=O | C#CCC(=O)[N]COC(C)=O + [CH3] | 3.940
mercapto: CC(=O)OCN(C)C(=O)CS | CC(=O)OC[N]C(=O)CS + [CH3] | 3.948
acetoxy: CC(=O)OCC(=O)N(C)COC(C)=O | CC(=O)OC[N]C(=O)COC(C)=O + [CH3] | 3.973
methoxy: COCC(=O)N(C)COC(C)=O | COCC(=O)[N]COC(C)=O + [CH3] | 3.981
bromo: CC(=O)OCN(C)C(=O)CBr | CC(=O)OC[N]C(=O)CBr + [CH3] | 3.984
hydroxymethyl: CC(=O)OCN(C)C(=O)CCO | CC(=O)OC[N]C(=O)CCO + [CH3] | 3.997
fluoro: CC(=O)OCN(C)C(=O)CF | CC(=O)OC[N]C(=O)CF + [CH3] | 4.048
cyano: CC(=O)OCN(C)C(=O)CC#N | CC(=O)OC[N]C(=O)CC#N + [CH3] | 4.080

### Hydration of the carbonyl group with O

substituent: molecule | product | reaction enthalpy (eV)
H: O=CCc1ccccc1 | OC(O)Cc1ccccc1 | -0.377
allyl: C=CCC(=O)Cc1ccccc1 | C=CCC(O)(O)Cc1ccccc1 | -0.366
cyanomethyl: N#CCC(=O)Cc1ccccc1 | N#CCC(O)(O)Cc1ccccc1 | -0.352
hydroxymethyl: O=C(CO)Cc1ccccc1 | OCC(O)(O)Cc1ccccc1 | -0.350
fluoromethyl: O=C(CF)Cc1ccccc1 | OC(O)(CF)Cc1ccccc1 | -0.345
silyl: O=C([SiH3])Cc1ccccc1 | OC(O)([SiH3])Cc1ccccc1 | -0.286